Calculated conformers (gas phase, atoms numbered as in the SMILES, hydrogens last, ±0.004 eV)

CO[C@H]1NS[C@](F)([N+](=O)[O-])[C@H]1SC/C=N\OC(C)=O

conformer	shape	energy above the lowest (eV)
1	C1-O2-C3-N4 66°; S5-C6-N8-O9 106°; C6-C11-S12-C13 74°; C11-S12-C13-C14 96°; S12-C13-C14-N15 -150°	0.000
2	C1-O2-C3-N4 74°; S5-C6-N8-O9 -90°; C6-C11-S12-C13 -159°; C11-S12-C13-C14 72°; S12-C13-C14-N15 -103°	0.007
3	C1-O2-C3-N4 65°; S5-C6-N8-O9 -72°; C6-C11-S12-C13 63°; C11-S12-C13-C14 -114°; S12-C13-C14-N15 -100°	0.058
4	C1-O2-C3-N4 72°; S5-C6-N8-O9 -91°; C6-C11-S12-C13 -169°; C11-S12-C13-C14 -109°; S12-C13-C14-N15 -71°	0.083
5	C1-O2-C3-N4 75°; S5-C6-N8-O9 -84°; C6-C11-S12-C13 -90°; C11-S12-C13-C14 78°; S12-C13-C14-N15 -139°	0.135

CO[C@H]1NS[C@](F)([N+](=O)[O-])[C@@H]1SC/C=N/OC(C)=O

conformer	shape	energy above the lowest (eV)
1	C1-O2-C3-N4 67°; S5-C6-N8-O9 -72°; C6-C11-S12-C13 111°; C11-S12-C13-C14 -65°; S12-C13-C14-N15 109°	0.000
2	C1-O2-C3-N4 67°; S5-C6-N8-O9 -70°; C6-C11-S12-C13 96°; C11-S12-C13-C14 67°; S12-C13-C14-N15 -105°	0.007
3	C1-O2-C3-N4 78°; S5-C6-N8-O9 -53°; C6-C11-S12-C13 66°; C11-S12-C13-C14 69°; S12-C13-C14-N15 112°	0.186
4	C1-O2-C3-N4 164°; S5-C6-N8-O9 171°; C6-C11-S12-C13 81°; C11-S12-C13-C14 55°; S12-C13-C14-N15 3°	0.194
5	C1-O2-C3-N4 73°; S5-C6-N8-O9 -67°; C6-C11-S12-C13 -103°; C11-S12-C13-C14 -159°; S12-C13-C14-N15 -116°	0.241

CO[C@H]1NS[C@@](F)([N+](=O)[O-])[C@@H]1SC/C=N/OC(C)=O

conformer	shape	energy above the lowest (eV)
1	C1-O2-C3-N4 74°; S5-C6-N8-O9 -108°; C6-C11-S12-C13 -93°; C11-S12-C13-C14 64°; S12-C13-C14-N15 -114°	0.000
2	C1-O2-C3-N4 69°; S5-C6-N8-O9 -102°; C6-C11-S12-C13 119°; C11-S12-C13-C14 63°; S12-C13-C14-N15 -103°	0.050
3	C1-O2-C3-N4 62°; S5-C6-N8-O9 134°; C6-C11-S12-C13 84°; C11-S12-C13-C14 67°; S12-C13-C14-N15 -108°	0.106
4	C1-O2-C3-N4 169°; S5-C6-N8-O9 112°; C6-C11-S12-C13 79°; C11-S12-C13-C14 70°; S12-C13-C14-N15 -103°	0.206
5	C1-O2-C3-N4 61°; S5-C6-N8-O9 147°; C6-C11-S12-C13 80°; C11-S12-C13-C14 73°; S12-C13-C14-N15 114°	0.219

C[C@H](O)[C@@H](O)OC(F)(F)F

conformer	shape	energy above the lowest (eV)
1	C1-C2-O3-H15 171°; C1-C2-C4-O5 65°; C2-C4-O5-H17 39°; C2-C4-O6-C7 152°; C4-O6-C7-F8 177°; hydrogen bond O5-H···O3 2.22 Å	0.000
2	C1-C2-O3-H15 -176°; C1-C2-C4-O5 176°; C2-C4-O5-H17 -169°; C2-C4-O6-C7 151°; C4-O6-C7-F8 173°	0.029
3	C1-C2-O3-H15 167°; C1-C2-C4-O5 66°; C2-C4-O5-H17 39°; C2-C4-O6-C7 67°; C4-O6-C7-F8 156°; hydrogen bond O5-H···O3 2.20 Å	0.091
4	C1-C2-O3-H15 -167°; C1-C2-C4-O5 174°; C2-C4-O5-H17 67°; C2-C4-O6-C7 145°; C4-O6-C7-F8 56°; hydrogen bond O3-H···O5 2.28 Å	0.091

OCC[C@H]1CC[C@H]1CO

conformer	shape	energy above the lowest (eV)
1	H10-O1-C2-C3 176°; O1-C2-C3-C4 59°; C2-C3-C4-C5 166°; C6-C7-C8-O9 -179°; C7-C8-O9-H23 -30°; hydrogen bond O9-H···O1 1.87 Å	0.000
2	H10-O1-C2-C3 -64°; O1-C2-C3-C4 77°; C2-C3-C4-C5 171°; C6-C7-C8-O9 -177°; C7-C8-O9-H23 174°; hydrogen bond O1-H···O9 1.89 Å	0.041
3	H10-O1-C2-C3 44°; O1-C2-C3-C4 63°; C2-C3-C4-C5 172°; C6-C7-C8-O9 54°; C7-C8-O9-H23 -64°; hydrogen bond O1-H···O9 1.96 Å	0.103
4	H10-O1-C2-C3 172°; O1-C2-C3-C4 -66°; C2-C3-C4-C5 175°; C6-C7-C8-O9 175°; C7-C8-O9-H23 176°	0.107
5	H10-O1-C2-C3 -177°; O1-C2-C3-C4 66°; C2-C3-C4-C5 79°; C6-C7-C8-O9 178°; C7-C8-O9-H23 -55°	0.123

OCC[C@H]1CC[C@@H]1CO

conformer	shape	energy above the lowest (eV)
1	H10-O1-C2-C3 88°; O1-C2-C3-C4 -54°; C2-C3-C4-C5 -165°; C6-C7-C8-O9 -171°; C7-C8-O9-H23 -173°; hydrogen bond O1-H···O9 1.98 Å	0.000
2	H10-O1-C2-C3 62°; O1-C2-C3-C4 73°; C2-C3-C4-C5 -170°; C6-C7-C8-O9 -164°; C7-C8-O9-H23 -33°; hydrogen bond O9-H···O1 1.89 Å	0.042
3	H10-O1-C2-C3 -178°; O1-C2-C3-C4 -77°; C2-C3-C4-C5 -73°; C6-C7-C8-O9 -166°; C7-C8-O9-H23 -30°; hydrogen bond O9-H···O1 2.01 Å	0.081
4	H10-O1-C2-C3 -74°; O1-C2-C3-C4 56°; C2-C3-C4-C5 161°; C6-C7-C8-O9 -75°; C7-C8-O9-H23 60°; hydrogen bond O1-H···O9 2.08 Å	0.098
5	H10-O1-C2-C3 -179°; O1-C2-C3-C4 64°; C2-C3-C4-C5 70°; C6-C7-C8-O9 -171°; C7-C8-O9-H23 64°	0.123